Conformers of CC(=O)Nc1ccc(-c2ccccc2)[nH]1 (calculated, gas phase, atoms numbered as in the SMILES, hydrogens last, ±0.4 kJ/mol):

conformer: shape | ΔE (kJ/mol)
- 1: C1-C2-N4-C5 179°; C2-N4-C5-C6 180°; C7-C8-C9-C10 162°; hydrogen bond N15-H···O3 2.00 Å | 0.00
- 2: C1-C2-N4-C5 -6°; C2-N4-C5-C6 -81°; C7-C8-C9-C10 27° | 17.38
- 3: C1-C2-N4-C5 180°; C2-N4-C5-C6 5°; C7-C8-C9-C10 156° | 26.34